Acidities of CS(=O)(=O)c1ccc(Cl)cc1 (calculated, gas phase, 298.15 K, ±0.5 kcal/mol)

ion formed: atom, deprotonation enthalpy (kcal/mol)
- [CH2-]S(=O)(=O)c1ccc(Cl)cc1: C, 359.3